# Deprotonation enthalpies of NC(=O)Cc1ccncc1 (computed, isolated molecules, 298.15 K, ±2 kJ/mol)

ion formed,atom,deprotonation enthalpy (kJ/mol)
NC(=O)[CH-]c1ccncc1,C,1451
[NH-]C(=O)Cc1ccncc1,N,1470